## Computed conformers (isolated molecules, atoms numbered as in the SMILES, hydrogens last, ±0.4 kJ/mol)

### NC(=O)C(=O)/C=C\[C@@H](O)C(F)(F)F

conformer: shape | energy above the lowest (kJ/mol)
1: H14-N1-C2-O3 178°; N1-C2-C4-O5 3°; C2-C4-C6-C7 167°; C6-C7-C8-O9 72°; C7-C8-O9-H19 -76°; hydrogen bond O9-H···O5 2.01 Å | 0.0
2: H14-N1-C2-O3 -1°; N1-C2-C4-O5 -2°; C2-C4-C6-C7 -180°; C6-C7-C8-O9 -32°; C7-C8-O9-H19 51°; hydrogen bond O9-H···O5 1.76 Å | 2.2
3: H14-N1-C2-O3 -3°; N1-C2-C4-O5 -13°; C2-C4-C6-C7 -43°; C6-C7-C8-O9 105°; C7-C8-O9-H19 -72°; hydrogen bond O9-H···O3 1.95 Å | 3.3
4: H14-N1-C2-O3 -178°; N1-C2-C4-O5 -1°; C2-C4-C6-C7 -173°; C6-C7-C8-O9 145°; C7-C8-O9-H19 -176° | 3.5

### NC(=O)C(=O)/C=C/[C@@H](O)C=O

1: H12-N1-C2-O3 -1°; N1-C2-C4-O5 -1°; C2-C4-C6-C7 180°; C6-C7-C8-O9 -4°; C7-C8-O9-H17 126°; hydrogen bond O9-H···O11 2.04 Å | 0.0
2: H12-N1-C2-O3 179°; N1-C2-C4-O5 2°; C2-C4-C6-C7 179°; C6-C7-C8-O9 141°; C7-C8-O9-H17 122°; hydrogen bond O9-H···O11 2.04 Å | 1.5
3: H12-N1-C2-O3 -175°; N1-C2-C4-O5 -8°; C2-C4-C6-C7 -6°; C6-C7-C8-O9 136°; C7-C8-O9-H17 121°; hydrogen bond O9-H···O11 2.04 Å | 6.1
4: H12-N1-C2-O3 0°; N1-C2-C4-O5 0°; C2-C4-C6-C7 -180°; C6-C7-C8-O9 -4°; C7-C8-O9-H17 -167° | 13.3

### NC(=O)C(=O)/C=C\[C@@H](O)C=O

1: H12-N1-C2-O3 -2°; N1-C2-C4-O5 -4°; C2-C4-C6-C7 -167°; C6-C7-C8-O9 158°; C7-C8-O9-H17 122°; hydrogen bond O9-H···O11 2.02 Å | 0.0
2: H12-N1-C2-O3 179°; N1-C2-C4-O5 2°; C2-C4-C6-C7 170°; C6-C7-C8-O9 62°; C7-C8-O9-H17 -72°; hydrogen bond O9-H···O5 1.92 Å | 9.6
3: H12-N1-C2-O3 0°; N1-C2-C4-O5 -4°; C2-C4-C6-C7 -169°; C6-C7-C8-O9 -65°; C7-C8-O9-H17 67°; hydrogen bond O9-H···O5 1.94 Å | 14.7
4: H12-N1-C2-O3 -4°; N1-C2-C4-O5 -14°; C2-C4-C6-C7 -41°; C6-C7-C8-O9 102°; C7-C8-O9-H17 -71°; hydrogen bond O9-H···O3 1.92 Å | 17.0

### NC(=O)C(=O)/C=C\[C@@H](O)CF

1: H12-N1-C2-O3 -179°; N1-C2-C4-O5 -2°; C2-C4-C6-C7 -169°; C6-C7-C8-O9 158°; C7-C8-O9-H17 173° | 0.0
2: H12-N1-C2-O3 179°; N1-C2-C4-O5 2°; C2-C4-C6-C7 167°; C6-C7-C8-O9 66°; C7-C8-O9-H17 -72°; hydrogen bond O9-H···O5 1.94 Å | 2.6
3: H12-N1-C2-O3 -179°; N1-C2-C4-O5 -3°; C2-C4-C6-C7 -168°; C6-C7-C8-O9 153°; C7-C8-O9-H17 77° | 3.4
4: H12-N1-C2-O3 -4°; N1-C2-C4-O5 -16°; C2-C4-C6-C7 -42°; C6-C7-C8-O9 104°; C7-C8-O9-H17 -70°; hydrogen bond O9-H···O3 1.95 Å | 7.0